**Conformers of CC(=O)OCOC(=O)NCS(C)(=O)=O, computed (isolated molecules, atoms numbered as in the SMILES, hydrogens last, ±0.4 kJ/mol)**

conformer	shape	energy above the lowest (kJ/mol)
1	C1-C2-O4-C5 -179°; C2-O4-C5-O6 73°; O4-C5-O6-C7 -122°; C5-O6-C7-O8 -18°; O6-C7-N9-C10 -175°	0.0
2	C1-C2-O4-C5 179°; C2-O4-C5-O6 -82°; O4-C5-O6-C7 -84°; C5-O6-C7-O8 -8°; O6-C7-N9-C10 173°	5.8
3	C1-C2-O4-C5 175°; C2-O4-C5-O6 -71°; O4-C5-O6-C7 -77°; C5-O6-C7-O8 -14°; O6-C7-N9-C10 -19°	8.4
4	C1-C2-O4-C5 -179°; C2-O4-C5-O6 -77°; O4-C5-O6-C7 -82°; C5-O6-C7-O8 -3°; O6-C7-N9-C10 -9°	9.5
5	C1-C2-O4-C5 -177°; C2-O4-C5-O6 82°; O4-C5-O6-C7 -172°; C5-O6-C7-O8 -4°; O6-C7-N9-C10 173°	11.7